## Calculated electron affinities of radicals (isolated molecules, 298.15 K, ±2 kJ/mol)

radical,anion,electron affinity (kJ/mol)
NCNC(=O)[C](N)CO,NCNC(=O)[C-](N)CO,140
[NH]CNC(=O)C(N)CO,[NH-]CNC(=O)C(N)CO,151
[NH]C(CO)C(=O)NCN,[NH-]C(CO)C(=O)NCN,204
[O]C1C=C(c2cccs2)C1,[O-]C1C=C(c2cccs2)C1,215
NCNC(=O)C(N)C[O],NCNC(=O)C(N)C[O-],243
[O]Cc1cc2cccc(-c3ccccc3)c2[nH]1,[O-]Cc1cc2cccc(-c3ccccc3)c2[nH]1,257
OCC1=Cc2cccc(-c3ccccc3)c2[N]1,OCc1cc2cccc(-c3ccccc3)c2[n-]1,280
NC[N]C(=O)C(N)CO,NC[N-]C(=O)C(N)CO,322